## Calculated isomers of C17H28ClNO3 (gas phase, 298.15 K, ±1.3 kJ/mol)

| isomer | ΔH relative to the lowest isomer listed (kJ/mol) |
| --- | --- |
| O=C(OCCl)[C@H]1CC[C@@H](CN[C@@H]2OC[C@@H]3CCCC[C@@H]32)CC1 | 0 |
| O=C(OCCl)[C@H]1CC[C@H](CN[C@@H]2OC[C@@H]3CCCC[C@H]32)CC1 | 0 |
| O=C(OCCl)[C@H]1CC[C@@H](CN[C@@H]2OC[C@@H]3CCCC[C@H]32)CC1 | 5 |
| O=C(OCCl)[C@H]1CC[C@@H](CN[C@@H]2OC[C@H]3CCCC[C@H]32)CC1 | 10 |